Bond lengths and angles (computed, gas phase, atoms numbered as in the SMILES, hydrogens last)

CN(C)[C@@]1(CO)CCCC[C@@H]2CCC[C@@H](Br)[C@H]21:

bond: length (Å)
C1-N2: 1.459
N2-C3: 1.454
N2-C4: 1.491
C4-C5: 1.548
C5-O6: 1.424
C4-C7: 1.541
C7-C8: 1.533
C8-C9: 1.529
C9-C10: 1.546
C10-C11: 1.525
C11-C12: 1.529
C12-C13: 1.526
C13-C14: 1.523
C14-C15: 1.521
C15-Br16: 1.977
C15-C17: 1.528
C17-C4: 1.561
C17-C11: 1.545
C1-H18: 1.086
C1-H19: 1.098
C1-H20: 1.090
C3-H21: 1.089
C3-H22: 1.102
C3-H23: 1.084
C5-H24: 1.088
C5-H25: 1.095
O6-H26: 0.958
C7-H27: 1.090
C7-H28: 1.095
C8-H29: 1.092
C8-H30: 1.089
C9-H31: 1.092
C9-H32: 1.092
C10-H33: 1.090
C10-H34: 1.092
C11-H35: 1.092
C12-H36: 1.095
C12-H37: 1.092
C13-H38: 1.091
C13-H39: 1.092
C14-H40: 1.090
C14-H41: 1.096
C15-H42: 1.082
C17-H43: 1.095

angle: value (degrees)
C1-N2-C3: 107.6
C1-N2-C4: 114.3
C3-N2-C4: 116.2
N2-C4-C5: 110.0
N2-C4-C7: 107.9
N2-C4-C17: 107.4
C5-C4-C7: 105.7
C5-C4-C17: 110.8
C7-C4-C17: 115.1
C4-C5-O6: 112.1
C4-C7-C8: 119.3
C7-C8-C9: 119.1
C8-C9-C10: 115.3
C9-C10-C11: 113.4

CN(C)[C@@]1(CO)CCCC[C@H]2CCC[C@@H](Br)[C@@H]21:

bond: length (Å)
C1-N2: 1.459
N2-C3: 1.458
N2-C4: 1.490
C4-C5: 1.548
C5-O6: 1.409
C4-C7: 1.542
C7-C8: 1.530
C8-C9: 1.523
C9-C10: 1.522
C10-C11: 1.535
C11-C12: 1.533
C12-C13: 1.528
C13-C14: 1.531
C14-C15: 1.513
C15-Br16: 1.987
C15-C17: 1.540
C17-C4: 1.559
C17-C11: 1.554
C1-H18: 1.087
C1-H19: 1.097
C1-H20: 1.089
C3-H21: 1.086
C3-H22: 1.090
C3-H23: 1.097
C5-H24: 1.091
C5-H25: 1.095
O6-H26: 0.969
C7-H27: 1.090
C7-H28: 1.095
C8-H29: 1.092
C8-H30: 1.092
C9-H31: 1.094
C9-H32: 1.092
C10-H33: 1.093
C10-H34: 1.095
C11-H35: 1.096
C12-H36: 1.091
C12-H37: 1.091
C13-H38: 1.090
C13-H39: 1.091
C14-H40: 1.090
C14-H41: 1.089
C15-H42: 1.083
C17-H43: 1.089

angle: value (degrees)
C1-N2-C3: 108.4
C1-N2-C4: 114.5
C3-N2-C4: 117.8
N2-C4-C5: 105.1
N2-C4-C7: 114.1
N2-C4-C17: 109.2
C5-C4-C7: 104.9
C5-C4-C17: 112.6
C7-C4-C17: 110.8
C4-C5-O6: 113.5
C4-C7-C8: 119.0
C7-C8-C9: 111.9
C8-C9-C10: 114.9
C9-C10-C11: 117.8

CN(C)[C@@]1(COc2ccccc2)CN[C@@](F)(S)C[C@@H]1Br:

bond: length (Å)
C1-N2: 1.458
N2-C3: 1.460
N2-C4: 1.478
C4-C5: 1.529
C5-O6: 1.417
O6-C7: 1.366
C7:C8: 1.391
C8:C9: 1.395
C9:C10: 1.386
C10:C11: 1.394
C11:C12: 1.385
C4-C13: 1.539
C13-N14: 1.450
N14-C15: 1.410
C15-F16: 1.394
C15-S17: 1.835
C15-C18: 1.518
C18-C19: 1.520
C19-Br20: 1.965
C19-C4: 1.564
C12:C7: 1.395
C1-H21: 1.089
C1-H22: 1.097
C1-H23: 1.089
C3-H24: 1.086
C3-H25: 1.090
C3-H26: 1.093
C5-H27: 1.091
C5-H28: 1.093
C8-H29: 1.079
C9-H30: 1.081
C10-H31: 1.080
C11-H32: 1.081
C12-H33: 1.081
C13-H34: 1.085
C13-H35: 1.092
N14-H36: 1.006
S17-H37: 1.346
C18-H38: 1.086
C18-H39: 1.091
C19-H40: 1.084

angle: value (degrees)
C1-N2-C3: 109.0
C1-N2-C4: 112.8
C3-N2-C4: 117.7
N2-C4-C5: 114.1
N2-C4-C13: 110.9
N2-C4-C19: 104.8
C5-C4-C13: 107.5
C5-C4-C19: 112.3
C13-C4-C19: 107.0
C4-C5-O6: 107.6
C5-O6-C7: 116.7
O6-C7-C8: 124.1
O6-C7-C12: 115.6
C8-C7-C12: 120.3

CN(C)[C@@]1(COc2ccccc2)CN[C@](F)(S)C[C@@H]1Br:

bond: length (Å)
C1-N2: 1.454
N2-C3: 1.458
N2-C4: 1.472
C4-C5: 1.543
C5-O6: 1.422
O6-C7: 1.366
C7:C8: 1.391
C8:C9: 1.395
C9:C10: 1.386
C10:C11: 1.394
C11:C12: 1.385
C4-C13: 1.548
C13-N14: 1.458
N14-C15: 1.430
C15-F16: 1.392
C15-S17: 1.807
C15-C18: 1.527
C18-C19: 1.522
C19-Br20: 1.959
C19-C4: 1.533
C12:C7: 1.396
C1-H21: 1.099
C1-H22: 1.089
C1-H23: 1.087
C3-H24: 1.098
C3-H25: 1.087
C3-H26: 1.089
C5-H27: 1.091
C5-H28: 1.091
C8-H29: 1.079
C9-H30: 1.081
C10-H31: 1.080
C11-H32: 1.081
C12-H33: 1.081
C13-H34: 1.089
C13-H35: 1.085
N14-H36: 1.012
S17-H37: 1.338
C18-H38: 1.089
C18-H39: 1.088
C19-H40: 1.085

angle: value (degrees)
C1-N2-C3: 109.8
C1-N2-C4: 116.4
C3-N2-C4: 113.1
N2-C4-C5: 107.8
N2-C4-C13: 112.2
N2-C4-C19: 110.6
C5-C4-C13: 111.5
C5-C4-C19: 109.3
C13-C4-C19: 105.5
C4-C5-O6: 110.1
C5-O6-C7: 116.7
O6-C7-C8: 124.2
O6-C7-C12: 115.5
C8-C7-C12: 120.3